**Bonds broken and formed, calculated (isolated molecules, 298.15 K, bond dissociation enthalpies in kJ/mol, from a machine-learned potential, ±2 kJ/mol)**

CC(=O)NCNS(=O)(=O)CCN + hydrogen bromide, Br -> NCCS(=O)(=O)NCBr + acetamide, CC(N)=O: ΔH 5.3 kJ/mol
  broken: C-N in CC(=O)NCNS(=O)(=O)CCN 394.5, Br-H in hydrogen bromide, Br 364.7
  formed: C-Br in NCCS(=O)(=O)NCBr 287.0, N-H in acetamide, CC(N)=O 466.9

CC(=O)NCNS(=O)(=O)CCO + hydrogen chloride, Cl -> acetyl chloride, CC(=O)Cl + NCNS(=O)(=O)CCO: ΔH 65.1 kJ/mol
  broken: C-N in CC(=O)NCNS(=O)(=O)CCO 416.4, Cl-H in hydrogen chloride, Cl 431.1
  formed: C-Cl in acetyl chloride, CC(=O)Cl 352.4, N-H in NCNS(=O)(=O)CCO 430.0

CC(=O)NCNS(=O)(=O)CCl + water, O -> O=S(=O)(CCl)NCO + acetamide, CC(N)=O: ΔH 32.6 kJ/mol
  broken: C-N in CC(=O)NCNS(=O)(=O)CCl 401.2, O-H in water, O 496.4
  formed: C-O in O=S(=O)(CCl)NCO 398.1, N-H in acetamide, CC(N)=O 466.9

CC(=O)NCNS(=O)(=O)CNC(C)=O + methane, C -> ethane, CC + CC(=O)NCS(=O)(=O)NCNC=O: ΔH 40.5 kJ/mol
  broken: C-C in CC(=O)NCNS(=O)(=O)CNC(C)=O 381.0, C-H in methane, C 438.0
  formed: C-C in ethane, CC 376.5, C-H in CC(=O)NCS(=O)(=O)NCNC=O 402.0